Electron affinities of radicals, calculated (isolated molecules, 298.15 K, ±0.03 eV)

radical,anion,electron affinity (eV)
C#CC1(C(N)=O)SCCNCC1([N]O)C(C)(C)C,C#CC1(C(N)=O)SCCNCC1([N-]O)C(C)(C)C,1.510
C#CC1(C(F)(F)F)CSCCC1[NH],C#CC1(C(F)(F)F)CSCCC1[NH-],1.547
C#CC1(C(=O)[C]2NC3COc4ncnnc4C23)CC1,C#CC1(C(=O)[C-]2NC3COc4ncnnc4C23)CC1,1.781
C#CC1(C(N)=O)SCC[N]CC1(NO)C(C)(C)C,C#CC1(C(N)=O)SCC[N-]CC1(NO)C(C)(C)C,2.016
C#CC1(C(=O)C2[N]C3COc4ncnnc4C32)CC1,C#CC1(C(=O)C2[N-]C3COc4ncnnc4C32)CC1,2.128
C#CC1(Br)CON(C([CH2])=O)C1,C#CC1(Br)CON(C([CH2-])=O)C1,2.225
C#CC1(C(F)(F)N=Cc2ccc(S([CH2])(=O)=O)o2)CCCCO1,C#CC1(C(F)(F)N=Cc2ccc(S([CH2-])(=O)=O)o2)CCCCO1,2.805
C#CC(Oc1cccnn1)c1cc(Cl)cc(C#CC(N)=O)c1[NH],C#CC(Oc1cccnn1)c1cc(Cl)cc(C#CC(N)=O)c1[NH-],2.827
[C]#CC1(C(C)(C)C)CCCCC1,[C-]#CC1(C(C)(C)C)CCCCC1,3.068
[C]#CC1(C(=O)C2NC3COc4ncnnc4C32)CC1,[C-]#CC1(C(=O)C2NC3COc4ncnnc4C32)CC1,3.368
C#CC(Oc1cccnn1)c1cc(Cl)cc(C#CC([NH])=O)c1N,C#CC(Oc1cccnn1)c1cc(Cl)cc(C#CC([NH-])=O)c1N,3.386
C#CC1(C([NH])=O)SCCNCC1(NO)C(C)(C)C,C#CC1(C([NH-])=O)SCCNCC1(NO)C(C)(C)C,3.444
[C]#CC1(C(F)(F)F)CSCCC1N,[C-]#CC1(C(F)(F)F)CSCCC1N,3.578
C#CC(OC)c1csc(C(=O)[N]c2ccc(Cl)cn2)n1,C#CC(OC)c1csc(C(=O)[N-]c2ccc(Cl)cn2)n1,3.629
[C]#CC(OC)c1csc(C(=O)Nc2ccc(Cl)cn2)n1,[C-]#CC(OC)c1csc(C(=O)Nc2ccc(Cl)cn2)n1,3.677
[C]#CC(c1cnccn1)N(c1nccnc1C(F)F)C(C)(C)C,[C-]#CC(c1cnccn1)N(c1nccnc1C(F)F)C(C)(C)C,3.743
[C]#CC(Oc1cccnn1)c1cc(Cl)cc(C#CC(N)=O)c1N,[C-]#CC(Oc1cccnn1)c1cc(Cl)cc(C#CC(N)=O)c1N,3.875
[C]#CC1(C(F)(F)N=Cc2ccc(S(C)(=O)=O)o2)CCCCO1,[C-]#CC1(C(F)(F)N=Cc2ccc(S(C)(=O)=O)o2)CCCCO1,3.903
[C]#CC1(Br)CON(C(C)=O)C1,[C-]#CC1(Br)CON(C(C)=O)C1,3.919